## Calculated conformers of CC(=O)OC[SiH2][C@@H]1CO1 (isolated molecules, atoms numbered as in the SMILES, hydrogens last, ±0.1 kcal/mol)

conformer  shape                                                                         relative energy (kcal/mol)
1          C1-C2-O4-C5 -179°; C2-O4-C5-Si6 50°; O4-C5-Si6-C7 -103°; C5-Si6-C7-C8 -88°    0.00
2          C1-C2-O4-C5 179°; C2-O4-C5-Si6 -84°; O4-C5-Si6-C7 58°; C5-Si6-C7-C8 -101°     0.59
3          C1-C2-O4-C5 180°; C2-O4-C5-Si6 175°; O4-C5-Si6-C7 61°; C5-Si6-C7-C8 135°      1.15
4          C1-C2-O4-C5 180°; C2-O4-C5-Si6 -180°; O4-C5-Si6-C7 59°; C5-Si6-C7-C8 -99°     1.57
5          C1-C2-O4-C5 -180°; C2-O4-C5-Si6 -177°; O4-C5-Si6-C7 -179°; C5-Si6-C7-C8 133°  1.60